Bonds broken and formed, calculated (gas phase, 298.15 K, bond dissociation enthalpies in kcal/mol, ±0.6 kcal/mol):

N#Cc1cnc(-c2ccccc2)nc1 + Br (hydrogen bromide) → N#Cc1cnc(Br)nc1 + c1ccccc1 (benzene)
Broken: C-C in N#Cc1cnc(-c2ccccc2)nc1 119.4, Br-H in Br (hydrogen bromide) 87.2
Formed: C-Br in N#Cc1cnc(Br)nc1 77.8, C-H in c1ccccc1 (benzene) 112.6
ΔH = 206.6 - 190.4 = 16.2 kcal/mol